# Reaction enthalpies from bond strengths, calculated (isolated molecules, 298.15 K, bond dissociation enthalpies in kJ/mol, machine-learned potential, ±2 kJ/mol)

CC(C)(C)c1csc(C#N)n1 + hydrogen chloride, Cl → CC(C)(CCl)c1csc(C#N)n1 + hydrogen, [H][H]; broken C-H in CC(C)(C)c1csc(C#N)n1 430.2, Cl-H in hydrogen chloride, Cl 431.1; formed C-Cl in CC(C)(CCl)c1csc(C#N)n1 361.1, H-H in hydrogen, [H][H] 435.4; ΔH 861.3 - 796.5 = 64.8 kJ/mol